Enthalpies of isomers, computed (isolated molecules, 298.15 K)

C20H24O3S (±1 kcal/mol)

isomer: ΔH relative to the lowest isomer listed (kcal/mol)
- C#C[C@H]1CCCC[C@H](OCCS(C)(=O)=O)[C@@H]1C#Cc1ccccc1: 96.2
- O=S(=O)(c1ccccc1)[C@H](Oc1ccccc1)C1CCCCCC1: 26.2
- CCc1cc(C(C)=O)cc(C[C@H](O)Sc2ccccc2O)c1CC: 0.0

C11H10F3NO (±0.3 kcal/mol)

- FC(F)(F)c1ccc(/C=N\C[C@H]2CO2)cc1: 4.9
- FC(F)(F)c1ccc(/C=N/C[C@H]2CO2)cc1: 0.0

C11H9N3O3 (±0.3 kcal/mol)

- O=C(Oc1cc[nH]c1/C=N/O)c1ccccn1: 1.5
- O=C(Oc1cc[nH]c1/C=N\O)c1ccccn1: 0.0